Calculated positions (Å), molecules relaxed and distorted. Atoms in the order of the SMILES, hydrogens last

O=C=C(Br)CCF:

Relaxed:
atom x y z
O1 -2.79 1.42 0.56
C2 -1.71 1.01 0.68
C3 -0.48 0.57 0.82
Br4 -0.02 0.00 2.56
C5 0.50 0.43 -0.30
C6 0.75 -1.02 -0.68
F7 -0.41 -1.56 -1.20
H8 0.14 0.96 -1.17
H9 1.45 0.88 -0.01
H10 1.04 -1.61 0.19
H11 1.53 -1.09 -1.44

0.32 eV higher:
atom x y z
O1 -2.79 1.42 0.52
C2 -1.67 0.99 0.69
C3 -0.50 0.56 0.83
Br4 -0.04 0.05 2.58
C5 0.49 0.41 -0.31
C6 0.75 -0.99 -0.64
F7 -0.38 -1.55 -1.22
H8 0.14 0.92 -1.19
H9 1.46 0.90 -0.02
H10 1.02 -1.66 0.17
H11 1.55 -1.10 -1.42

C[C@H]1CCC=C[C@@H]1S(C)(=O)=O:

Relaxed:
atom x y z
C1 1.86 1.54 -0.22
C2 0.61 0.70 -0.43
C3 0.56 0.18 -1.86
C4 -0.69 -0.63 -2.14
C5 -0.86 -1.70 -1.11
C6 -0.28 -1.65 0.09
C7 0.54 -0.48 0.56
S8 -0.06 0.01 2.18
C9 -1.78 0.37 1.95
O10 0.02 -1.16 3.02
O11 0.59 1.22 2.59
H12 1.87 2.38 -0.92
H13 1.92 1.93 0.79
H14 2.75 0.94 -0.40
H15 -0.27 1.33 -0.28
H16 0.64 1.02 -2.55
H17 1.44 -0.45 -2.03
H18 -0.65 -1.09 -3.13
H19 -1.57 0.02 -2.15
H20 -1.46 -2.57 -1.35
H21 -0.39 -2.46 0.80
H22 1.55 -0.81 0.81
H23 -2.30 -0.51 1.59
H24 -1.89 1.21 1.26
H25 -2.14 0.66 2.93

1.65 eV higher:
atom x y z
C1 1.83 1.63 -0.18
C2 0.59 0.70 -0.41
C3 0.49 0.20 -1.89
C4 -0.67 -0.61 -2.15
C5 -0.90 -1.66 -1.12
C6 -0.29 -1.66 0.08
C7 0.47 -0.50 0.57
S8 -0.05 0.03 2.11
C9 -1.76 0.35 2.00
O10 0.02 -1.25 3.00
O11 0.61 1.25 2.58
H12 1.84 2.44 -0.93
H13 1.96 1.94 0.84
H14 2.74 0.92 -0.43
H15 -0.28 1.41 -0.26
H16 0.55 1.05 -2.54
H17 1.47 -0.41 -2.05
H18 -0.59 -1.07 -3.10
H19 -1.61 0.03 -2.11
H20 -1.46 -2.62 -1.31
H21 -0.44 -2.47 0.86
H22 1.51 -0.78 0.83
H23 -2.36 -0.50 1.62
H24 -1.95 1.21 1.18
H25 -2.18 0.63 2.89

Nc1ccc(/C=C\[C@H](C=O)[C@@H]2CO2)cc1:

0.98 eV higher:
atom x y z
N1 3.67 1.59 2.48
C2 2.43 1.09 2.05
C3 2.29 0.17 1.02
C4 1.01 -0.22 0.60
C5 -0.14 0.24 1.21
C6 -1.47 -0.17 0.85
C7 -1.97 -0.33 -0.41
C8 -1.20 -0.04 -1.68
C9 -2.13 0.88 -2.53
O10 -2.48 0.65 -3.56
C11 -0.82 -1.21 -2.55
C12 -1.31 -2.57 -2.27
O13 -0.02 -2.18 -1.91
C14 -0.03 1.08 2.31
C15 1.26 1.53 2.73
H16 4.43 0.94 2.22
H17 3.75 1.85 3.39
H18 3.16 -0.18 0.47
H19 0.95 -0.94 -0.15
H20 -2.17 -0.42 1.65
H21 -2.98 -0.67 -0.56
H22 -0.32 0.50 -1.46
H23 -2.43 1.79 -1.98
H24 -0.47 -0.99 -3.54
H25 -2.00 -2.75 -1.50
H26 -1.38 -3.30 -3.13
H27 -0.85 1.46 2.83
H28 1.34 2.19 3.54

Relaxed:
atom x y z
N1 3.67 1.56 2.44
C2 2.41 1.08 2.07
C3 2.28 0.19 1.00
C4 1.02 -0.24 0.59
C5 -0.14 0.22 1.23
C6 -1.48 -0.21 0.82
C7 -1.96 -0.35 -0.42
C8 -1.24 -0.03 -1.70
C9 -2.13 0.89 -2.51
O10 -2.55 0.65 -3.61
C11 -0.83 -1.22 -2.53
C12 -1.32 -2.57 -2.30
O13 0.00 -2.19 -1.89
C14 0.01 1.09 2.31
C15 1.26 1.53 2.72
H16 4.43 0.94 2.20
H17 3.73 1.87 3.39
H18 3.16 -0.19 0.50
H19 0.94 -0.97 -0.20
H20 -2.18 -0.40 1.64
H21 -2.99 -0.69 -0.53
H22 -0.34 0.55 -1.45
H23 -2.39 1.84 -2.00
H24 -0.51 -0.98 -3.54
H25 -2.01 -2.76 -1.48
H26 -1.36 -3.27 -3.12
H27 -0.87 1.45 2.83
H28 1.35 2.22 3.55